Computed electron affinities of radicals (isolated molecules, 298.15 K, ±0.6 kcal/mol)

{"radical": "[C]#Cc1ccc2cccc(N)c2c1", "anion": "[C-]#Cc1ccc2cccc(N)c2c1", "electron_affinity_kcal_per_mol": 73.7}
{"radical": "C#Cc1ccc2cccc([NH])c2c1", "anion": "C#Cc1ccc2cccc([NH-])c2c1", "electron_affinity_kcal_per_mol": 46.1}
{"radical": "[C]#Cc1ccc2cccc(NC(C)=O)c2c1", "anion": "[C-]#Cc1ccc2cccc(NC(C)=O)c2c1", "electron_affinity_kcal_per_mol": 79.3}
{"radical": "C#Cc1ccc2cccc([N]C(C)=O)c2c1", "anion": "C#Cc1ccc2cccc([N-]C(C)=O)c2c1", "electron_affinity_kcal_per_mol": 64.7}
{"radical": "C#Cc1ccc2cccc(NC([CH2])=O)c2c1", "anion": "C#Cc1ccc2cccc(NC([CH2-])=O)c2c1", "electron_affinity_kcal_per_mol": 50.2}